Geometry (computed, gas phase, Å, at the energy minimum)

19
C9H9F
H 1.4744 -1.2807 0.7237
C -0.0298 -2.0584 -0.4916
H -0.3075 -4.1382 -0.0704
C -0.5716 3.0670 0.2767
H 0.6714 -3.8201 -1.4892
C 0.5718 -1.0594 0.1627
C -1.0865 0.7687 -0.3165
H -1.7979 0.0749 -0.7392
H 1.3549 -3.5722 0.1218
H -0.8757 4.1024 0.2940
C 0.6476 2.6437 0.7895
C -1.4111 2.1075 -0.2645
C 1.0012 1.2996 0.7509
H 1.9541 0.9824 1.1518
C 0.4530 -3.4718 -0.4791
C 0.1464 0.3451 0.1930
H 1.3249 3.3669 1.2205
H -0.9204 -1.8561 -1.0766
F -2.5994 2.4987 -0.7575
SMILES: C/C=C/c1cccc(F)c1

26
C11H13NO
C -0.0120 -0.5576 1.3364
C -0.6247 1.0864 -2.6901
H 0.4118 1.0275 -2.3775
C -1.1236 -1.1135 1.9789
H -1.0104 -1.5694 2.9545
H 1.1667 -1.0332 2.9393
C -0.1498 0.0268 0.0834
H 3.2156 -0.6604 3.5977
H -2.6161 0.6946 -2.2198
C 2.4643 -0.2745 1.5874
H 4.3266 0.1827 2.4959
H 0.7163 0.4575 -0.3874
H -0.5022 2.6921 -4.1016
H -3.2192 -1.5088 1.8636
C -1.4013 0.0499 -0.5449
H -1.9484 1.6889 -4.2636
C -0.8832 1.6718 -4.0398
H -3.4730 -0.4820 -0.3746
H 4.0200 -1.5398 2.2904
H -0.3783 1.0960 -4.8168
C -1.5874 0.6382 -1.8773
C -2.3626 -1.0800 1.3633
C 3.5675 -0.5893 2.5705
C -2.5046 -0.5018 0.1069
O 2.6942 0.2201 0.5011
N 1.2138 -0.6222 2.0241
SMILES: C/C=C/c1cccc(NC(C)=O)c1

26
C11H13NO
C 0.2198 -0.4858 2.5921
C 2.7344 0.4052 -1.4782
H -1.8355 0.6095 -3.2084
H -3.5978 1.0410 -1.5255
H 2.5679 -0.3329 -3.5421
C -2.6268 0.6826 -1.2147
H -1.7631 -0.1007 2.4838
O 1.3022 -0.6240 2.0564
C -0.3782 -0.0138 -1.7596
C -2.3748 0.4693 0.1321
C 0.0620 -0.5621 4.0925
H 0.6685 -1.3840 4.4608
H 3.1319 -0.4193 -0.8830
N -0.9436 -0.2277 1.9172
H 0.2671 -0.5702 -3.7493
C -1.6382 0.4399 -2.1586
H 0.4477 0.3602 4.5244
C 1.9740 -0.0957 -2.6669
H 2.1154 1.0114 -0.8208
C -1.1271 -0.0058 0.5394
H -0.9690 -0.6969 4.4126
H -3.1446 0.6638 0.8683
C 0.6483 -0.2559 -2.7844
C -0.1339 -0.2570 -0.4042
H 3.5834 1.0037 -1.8057
H 0.8098 -0.6547 -0.0781
SMILES: C/C=C\c1cccc(NC(C)=O)c1

23
C10H12O
H 2.1850 -0.3750 -0.6060
H -3.3309 0.1645 1.9658
C -2.5631 1.3073 0.3053
C 3.0313 0.6160 -2.3816
C -0.3297 -0.3392 0.4816
H 0.5322 -0.9848 0.5401
H -1.5403 2.2578 -1.3312
H 3.9211 1.0040 -1.8843
H -3.4312 1.9474 0.2367
C 1.9468 0.3316 -1.3936
C -0.3721 0.6693 -0.4946
H 2.7060 1.3455 -3.1209
H 0.5314 1.6171 -2.2178
H 0.5850 -1.7763 2.6501
C -1.3939 -0.5079 1.3552
O -1.4406 -1.4562 2.3296
H -0.5549 -2.9965 3.2571
H 3.3304 -0.2927 -2.9058
C -0.3323 -2.3266 2.4333
H -0.1988 -2.9064 1.5182
C -1.4989 1.4826 -0.5782
C -2.5182 0.3204 1.2716
C 0.7359 0.8980 -1.4306
SMILES: C/C=C/c1cccc(OC)c1

32
C16H16
C 0.9654 2.5148 -4.3668
C 0.5274 0.3302 2.8236
C -1.1754 -2.3163 0.9128
C -0.5231 -2.3583 -1.4050
H -2.6342 0.2107 5.0286
C 0.0331 -0.4664 -0.0376
C -0.6214 0.9369 4.8536
C 0.5150 0.9774 4.0531
H -1.5879 -3.9391 -0.4229
H 1.4487 2.9345 -5.2478
H 0.8856 3.3040 -3.6193
C -0.5951 -0.3699 2.3731
H 1.4226 0.3455 2.2165
C -1.1417 -2.9604 -0.3157
C -1.7442 0.2426 4.4161
C 0.6933 -0.4917 -2.4665
H -0.6314 1.4404 5.8097
H 0.4820 0.5105 0.0813
H -1.6348 -2.7965 1.7658
H -2.6132 -0.9280 2.8444
H -0.4983 -2.8647 -2.3611
C -1.7301 -0.4060 3.1872
H 2.7759 1.6509 -3.6013
C -0.5812 -1.0584 1.0636
C 1.1386 0.7644 -2.5802
C 0.0675 -1.0982 -1.2845
H 0.7832 -1.1468 -3.3280
H 1.3963 1.5048 4.3900
C 1.7552 1.3274 -3.8209
H 1.8266 0.5443 -4.5771
H 1.0396 1.4493 -1.7435
H -0.0440 2.2123 -4.6411
SMILES: CC/C=C/c1cccc(-c2ccccc2)c1

32
C16H16
C 3.0867 0.6840 -0.6248
H 2.4065 -3.1298 0.6086
C 1.9626 1.3680 -1.0716
H 0.4449 2.2843 -3.1837
C 1.6931 -1.1331 0.1576
H -1.6426 -1.8053 4.0165
C -1.5993 2.9171 -3.0686
H 2.0676 2.3478 -1.5171
H 0.7184 -3.8719 2.0367
H -1.7531 0.9072 0.2196
C -1.7108 1.4569 -0.7112
C -0.5412 -2.0811 2.1675
C 0.6276 -2.8623 1.6476
C 0.5757 -0.4460 -0.3209
H -0.3980 -0.9109 -0.2578
H 0.0855 -2.0799 4.2407
C -0.5094 1.5117 -1.4231
H -0.9722 -3.4230 3.8148
C 2.9559 -0.5596 -0.0226
C -2.8407 2.1223 -1.1708
C -2.7891 2.8553 -2.3513
C -0.7832 -2.3626 3.6471
H -3.7588 2.0750 -0.6021
H -0.3760 -1.0146 2.0131
H -1.4408 -2.3439 1.6023
C 0.6926 0.8042 -0.9320
H -3.6676 3.3732 -2.7089
C -0.4704 2.2508 -2.6085
H 3.8331 -1.0904 0.3234
C 1.5890 -2.4469 0.8110
H -1.5521 3.4771 -3.9919
H 4.0662 1.1264 -0.7399
SMILES: CC/C=C\c1cccc(-c2ccccc2)c1